One bond to hydrogen stretched or pressed: calculated positions (Å) and forces (kJ/mol/Å, ±0.9); atoms in the order of the SMILES, hydrogens last

molecule,bond,relaxed length (Å),length (Å),"force on H, away from its neighbour (kJ/mol/Å)",energy above the relaxed shape (kJ/mol)
CO/C=C/C=N\C(C)C,C1–H12,1.091,1.002,355.7,14.3

**CO/C=C/C=N\C(C)C**

atom x y z Fx Fy Fz
C1 3.333 1.063 -0.708 80.3 -62.8 -321.0
O2 2.573 1.920 -1.544 -6.8 5.2 -8.8
C3 1.240 1.786 -1.464 2.5 -0.4 0.3
C4 0.540 0.939 -0.690 -1.8 3.3 -3.1
C5 -0.917 0.959 -0.781 -1.2 0.3 -0.7
N6 -1.773 0.257 -0.144 0.8 1.7 -1.5
C7 -1.308 -0.721 0.834 -2.4 -3.3 0.3
C8 -2.380 -0.871 1.901 -0.9 1.6 0.3
C9 -1.051 -2.045 0.125 0.5 1.7 0.7
H10 4.374 1.301 -0.899 -0.8 -2.7 -5.8
H11 3.140 0.018 -0.953 3.3 0.1 -6.3
H12 3.117 1.227 0.257 -78.8 59.9 341.7
H13 0.742 2.475 -2.134 0.1 -0.5 0.9
H14 1.031 0.246 -0.028 1.4 -1.7 2.2
H15 -1.323 1.668 -1.503 1.0 -1.0 0.8
H16 -0.384 -0.390 1.319 1.9 0.8 0.5
H17 -2.572 0.084 2.388 0.2 -0.9 -0.6
H18 -2.074 -1.593 2.658 0.5 -0.7 0.5
H19 -3.309 -1.211 1.445 0.6 0.2 0.2
H20 -0.262 -1.946 -0.619 0.2 0.2 -0.3
H21 -0.761 -2.814 0.842 0.0 -0.5 -0.1
H22 -1.958 -2.369 -0.384 -0.7 -0.5 -0.2